**Bond strengths, calculated (isolated molecules, 298.15 K, ±0.4 kcal/mol)**

OCCCS:

| bond | radicals formed | bond dissociation enthalpy (kcal/mol) |
| --- | --- | --- |
| C-S | [CH2]CCO + [SH] | 75.0 |
| C-C | [CH2]CO + [CH2]S | 83.6 |
| C-C | [CH2]O + [CH2]CS | 85.7 |
| S-H | OCCC[S] + [H] | 86.4 |
| C-H | OCC[CH]S + [H] | 93.5 |
| C-O | [OH] + [CH2]CCS | 94.2 |
| C-H | O[CH]CCS + [H] | 94.9 |
| C-H | OC[CH]CS + [H] | 97.5 |
| O-H | [O]CCCS + [H] | 104.5 |

OCCCl:

| bond | radicals formed | bond dissociation enthalpy (kcal/mol) |
| --- | --- | --- |
| C-Cl | [CH2]CO + [Cl] | 86.0 |
| C-C | [CH2]O + [CH2]Cl | 86.7 |
| C-H | O[CH]CCl + [H] | 94.3 |
| C-O | [OH] + [CH2]CCl | 94.9 |
| C-H | OC[CH]Cl + [H] | 99.1 |
| O-H | [O]CCCl + [H] | 106.7 |

OCCOC(F)(F)F:

| bond | radicals formed | bond dissociation enthalpy (kcal/mol) |
| --- | --- | --- |
| C-C | [CH2]O + [CH2]OC(F)(F)F | 88.7 |
| C-O | [OH] + [CH2]COC(F)(F)F | 95.7 |
| C-H | O[CH]COC(F)(F)F + [H] | 96.2 |
| C-O | [CH2]CO + [O]C(F)(F)F | 100.0 |
| C-H | OC[CH]OC(F)(F)F + [H] | 100.9 |
| C-O | [O]CCO + F[C](F)F | 104.9 |
| O-H | [O]CCOC(F)(F)F + [H] | 107.4 |
| C-F | OCCO[C](F)F + [F] | 128.1 |

OCC[SiH3]:

| bond | radicals formed | bond dissociation enthalpy (kcal/mol) |
| --- | --- | --- |
| C-C | [CH2]O + [CH2][SiH3] | 83.7 |
| C-Si | [CH2]CO + [SiH3] | 85.9 |
| C-O | [OH] + [CH2]C[SiH3] | 91.9 |
| Si-H | OCC[SiH2] + [H] | 92.5 |
| C-H | O[CH]C[SiH3] + [H] | 93.7 |
| C-H | OC[CH][SiH3] + [H] | 97.3 |
| O-H | [O]CC[SiH3] + [H] | 105.9 |

OCCc1ccccc1:

| bond | radicals formed | bond dissociation enthalpy (kcal/mol) |
| --- | --- | --- |
| C-C | [CH2]O + [CH2]c1ccccc1 | 75.6 |
| C-H | OC[CH]c1ccccc1 + [H] | 90.3 |
| C-H | O[CH]Cc1ccccc1 + [H] | 95.4 |
| C-O | [OH] + [CH2]Cc1ccccc1 | 95.7 |
| C-C | [CH2]CO + [c]1ccccc1 | 104.0 |
| O-H | [O]CCc1ccccc1 + [H] | 105.9 |
| C-H | OCCc1[c]cccc1 + [H] | 112.5 |
| C-H | OCCc1c[c]ccc1 + [H] | 112.6 |
| C-H | OCCc1cc[c]cc1 + [H] | 113.0 |

SCCBr:

| bond | radicals formed | bond dissociation enthalpy (kcal/mol) |
| --- | --- | --- |
| C-Br | [CH2]CS + [Br] | 70.4 |
| C-S | [SH] + [CH2]CBr | 72.7 |
| C-C | [CH2]S + [CH2]Br | 83.8 |
| S-H | [S]CCBr + [H] | 87.3 |
| C-H | S[CH]CBr + [H] | 91.7 |
| C-H | SC[CH]Br + [H] | 98.1 |